Conformers (calculated, gas phase, atoms numbered as in the SMILES, hydrogens last, ±0.4 kJ/mol):

**CC(=O)C[SiH2]OCc1ccc([N+](=O)[O-])cc1**

conformer,shape,ΔE (kJ/mol)
1,C1-C2-C4-Si5 -143°; C2-C4-Si5-O6 58°; C4-Si5-O6-C7 -69°; Si5-O6-C7-C8 99°; O6-C7-C8-C9 -149°,0.00
2,C1-C2-C4-Si5 -104°; C2-C4-Si5-O6 57°; C4-Si5-O6-C7 -114°; Si5-O6-C7-C8 102°; O6-C7-C8-C9 -96°,2.82
3,C1-C2-C4-Si5 -74°; C2-C4-Si5-O6 -56°; C4-Si5-O6-C7 122°; Si5-O6-C7-C8 -73°; O6-C7-C8-C9 -54°,5.06
4,C1-C2-C4-Si5 -86°; C2-C4-Si5-O6 -43°; C4-Si5-O6-C7 -52°; Si5-O6-C7-C8 174°; O6-C7-C8-C9 -131°,5.51
5,C1-C2-C4-Si5 145°; C2-C4-Si5-O6 -55°; C4-Si5-O6-C7 -58°; Si5-O6-C7-C8 95°; O6-C7-C8-C9 -150°,6.13

**CC(=O)C[SiH2]OCc1ccco1**

conformer,shape,ΔE (kJ/mol)
1,C1-C2-C4-Si5 92°; C2-C4-Si5-O6 -69°; C4-Si5-O6-C7 -85°; Si5-O6-C7-C8 54°; O6-C7-C8-C9 -105°,0.00
2,C1-C2-C4-Si5 -96°; C2-C4-Si5-O6 58°; C4-Si5-O6-C7 -114°; Si5-O6-C7-C8 93°; O6-C7-C8-C9 -98°,0.87
3,C1-C2-C4-Si5 -94°; C2-C4-Si5-O6 177°; C4-Si5-O6-C7 80°; Si5-O6-C7-C8 -50°; O6-C7-C8-C9 -93°,5.62
4,C1-C2-C4-Si5 87°; C2-C4-Si5-O6 45°; C4-Si5-O6-C7 58°; Si5-O6-C7-C8 163°; O6-C7-C8-C9 1°,9.70

**CC(=O)NCO[SiH2]C1CCC1**

conformer,shape,ΔE (kJ/mol)
1,C1-C2-N4-C5 -17°; C2-N4-C5-O6 -73°; N4-C5-O6-Si7 -179°; C5-O6-Si7-C8 -178°; O6-Si7-C8-C9 -51°,0.00
2,C1-C2-N4-C5 -17°; C2-N4-C5-O6 -73°; N4-C5-O6-Si7 178°; C5-O6-Si7-C8 -177°; O6-Si7-C8-C9 174°,1.67
3,C1-C2-N4-C5 -16°; C2-N4-C5-O6 -73°; N4-C5-O6-Si7 171°; C5-O6-Si7-C8 -67°; O6-Si7-C8-C9 -171°,2.83
4,C1-C2-N4-C5 -17°; C2-N4-C5-O6 -73°; N4-C5-O6-Si7 -178°; C5-O6-Si7-C8 63°; O6-Si7-C8-C9 -176°,2.88
5,C1-C2-N4-C5 -17°; C2-N4-C5-O6 -74°; N4-C5-O6-Si7 -175°; C5-O6-Si7-C8 -97°; O6-Si7-C8-C9 -51°,3.21

**CC(=O)NCO[SiH2]Cc1ccccc1**

conformer,shape,ΔE (kJ/mol)
1,C1-C2-N4-C5 173°; C2-N4-C5-O6 -88°; N4-C5-O6-Si7 65°; C5-O6-Si7-C8 60°; O6-Si7-C8-C9 -169°,0.00
2,C1-C2-N4-C5 -171°; C2-N4-C5-O6 82°; N4-C5-O6-Si7 -110°; C5-O6-Si7-C8 87°; O6-Si7-C8-C9 48°,1.82
3,C1-C2-N4-C5 171°; C2-N4-C5-O6 -89°; N4-C5-O6-Si7 -105°; C5-O6-Si7-C8 93°; O6-Si7-C8-C9 -50°,2.03
4,C1-C2-N4-C5 174°; C2-N4-C5-O6 -98°; N4-C5-O6-Si7 81°; C5-O6-Si7-C8 80°; O6-Si7-C8-C9 -46°,8.23

**CC(=O)NCO[SiH2]Cl**

conformer,shape,ΔE (kJ/mol)
1,C1-C2-N4-C5 -170°; C2-N4-C5-O6 91°; N4-C5-O6-Si7 179°; C5-O6-Si7-Cl8 59°,0.00
2,C1-C2-N4-C5 172°; C2-N4-C5-O6 -92°; N4-C5-O6-Si7 -168°; C5-O6-Si7-Cl8 -60°,0.15
3,C1-C2-N4-C5 16°; C2-N4-C5-O6 76°; N4-C5-O6-Si7 -171°; C5-O6-Si7-Cl8 59°,2.19
4,C1-C2-N4-C5 -17°; C2-N4-C5-O6 -74°; N4-C5-O6-Si7 -177°; C5-O6-Si7-Cl8 60°,3.57
5,C1-C2-N4-C5 -15°; C2-N4-C5-O6 -74°; N4-C5-O6-Si7 -177°; C5-O6-Si7-Cl8 179°,13.65

**CC(=O)NCO[SiH2]NC(C)=O**

conformer,shape,ΔE (kJ/mol)
1,C1-C2-N4-C5 174°; C2-N4-C5-O6 -90°; N4-C5-O6-Si7 -91°; C5-O6-Si7-N8 92°; O6-Si7-N8-C9 -68°; hydrogen bond N4-H···O11 2.03 Å,0.00
2,C1-C2-N4-C5 175°; C2-N4-C5-O6 -83°; N4-C5-O6-Si7 128°; C5-O6-Si7-N8 -56°; O6-Si7-N8-C9 -179°; hydrogen bond N8-H···O3 1.97 Å,1.13
3,C1-C2-N4-C5 169°; C2-N4-C5-O6 -85°; N4-C5-O6-Si7 -179°; C5-O6-Si7-N8 -64°; O6-Si7-N8-C9 71°,14.16
4,C1-C2-N4-C5 13°; C2-N4-C5-O6 75°; N4-C5-O6-Si7 -161°; C5-O6-Si7-N8 84°; O6-Si7-N8-C9 -69°,14.89
5,C1-C2-N4-C5 -14°; C2-N4-C5-O6 -76°; N4-C5-O6-Si7 163°; C5-O6-Si7-N8 -87°; O6-Si7-N8-C9 69°,14.99